Calculated bond dissociation enthalpy by substituent (gas phase, 298.15 K, machine-learned potential, ±0.02 eV)

substituent	molecule	product	bond dissociation enthalpy (eV)
trifluoromethyl	O=C(O)C(Cl)CC(F)(F)F	[O]C(=O)C(Cl)CC(F)(F)F + [H]	4.807
dimethylamino	CN(C)CC(Cl)C(=O)O	CN(C)CC(Cl)C([O])=O + [H]	4.578
cyanomethyl	N#CCCC(Cl)C(=O)O	N#CCCC(Cl)C([O])=O + [H]	4.790
carbamoyl	NC(=O)CC(Cl)C(=O)O	NC(=O)CC(Cl)C([O])=O + [H]	4.816
formyl	O=CCC(Cl)C(=O)O	[O]C(=O)C(Cl)CC=O + [H]	4.833
H	CC(Cl)C(=O)O	CC(Cl)C([O])=O + [H]	4.765
dihydroxyboryl	O=C(O)C(Cl)CB(O)O	[O]C(=O)C(Cl)CB(O)O + [H]	4.803
trimethylsilyl	C[Si](C)(C)CC(Cl)C(=O)O	C[Si](C)(C)CC(Cl)C([O])=O + [H]	4.781

substituent	molecule	product	bond dissociation enthalpy (eV)
4-methoxyphenyl	COc1ccc(C2CNC2=O)cc1	COc1ccc(C2[CH]NC2=O)cc1 + [H]	4.253
amino	NC1CNC1=O	NC1[CH]NC1=O + [H]	4.246
4-fluorophenyl	O=C1NCC1c1ccc(F)cc1	O=C1N[CH]C1c1ccc(F)cc1 + [H]	4.253
methylsulfonyl	CS(=O)(=O)C1CNC1=O	CS(=O)(=O)C1[CH]NC1=O + [H]	4.292
cyclobutyl	O=C1NCC1C1CCC1	O=C1N[CH]C1C1CCC1 + [H]	4.259
4-pyridyl	O=C1NCC1c1ccncc1	O=C1N[CH]C1c1ccncc1 + [H]	4.255
methyl	CC1CNC1=O	CC1[CH]NC1=O + [H]	4.253
acetyl	CC(=O)C1CNC1=O	CC(=O)C1[CH]NC1=O + [H]	4.310
methylthio	CSC1CNC1=O	CSC1[CH]NC1=O + [H]	4.247
trifluoromethyl	O=C1NCC1C(F)(F)F	O=C1N[CH]C1C(F)(F)F + [H]	4.282
hydroxy	O=C1NCC1O	O=C1N[CH]C1O + [H]	4.262
cyanomethyl	N#CCC1CNC1=O	N#CCC1[CH]NC1=O + [H]	4.267
chloro	O=C1NCC1Cl	O=C1N[CH]C1Cl + [H]	4.250
formyl	O=CC1CNC1=O	O=CC1[CH]NC1=O + [H]	4.299
phenoxy	O=C1NCC1Oc1ccccc1	O=C1N[CH]C1Oc1ccccc1 + [H]	4.288
dimethylamino	CN(C)C1CNC1=O	CN(C)C1[CH]NC1=O + [H]	4.272
2-furyl	O=C1NCC1c1ccco1	O=C1N[CH]C1c1ccco1 + [H]	4.297
methoxy	COC1CNC1=O	COC1[CH]NC1=O + [H]	4.288
propargyl	C#CCC1CNC1=O	C#CCC1[CH]NC1=O + [H]	4.271
dimethylphosphino	CP(C)C1CNC1=O	CP(C)C1[CH]NC1=O + [H]	4.243
phenyl	O=C1NCC1c1ccccc1	O=C1N[CH]C1c1ccccc1 + [H]	4.255
4-aminophenyl	Nc1ccc(C2CNC2=O)cc1	Nc1ccc(C2[CH]NC2=O)cc1 + [H]	4.250
2-thienyl	O=C1NCC1c1cccs1	O=C1N[CH]C1c1cccs1 + [H]	4.289
ethynyl	C#CC1CNC1=O	C#CC1[CH]NC1=O + [H]	4.281
cyano	N#CC1CNC1=O	N#CC1[CH]NC1=O + [H]	4.287
dihydroxyboryl	O=C1NCC1B(O)O	O=C1N[CH]C1B(O)O + [H]	4.288
benzyl	O=C1NCC1Cc1ccccc1	O=C1N[CH]C1Cc1ccccc1 + [H]	4.268
mercapto	O=C1NCC1S	O=C1N[CH]C1S + [H]	4.253
2-oxopropyl	CC(=O)CC1CNC1=O	CC(=O)CC1[CH]NC1=O + [H]	4.263
chloromethyl	O=C1NCC1CCl	O=C1N[CH]C1CCl + [H]	4.279
bromo	O=C1NCC1Br	O=C1N[CH]C1Br + [H]	4.224
isopropyl	CC(C)C1CNC1=O	CC(C)C1[CH]NC1=O + [H]	4.249
carboxymethyl	O=C(O)CC1CNC1=O	O=C(O)CC1[CH]NC1=O + [H]	4.263
H	O=C1CCN1	O=C1C[CH]N1 + [H]	4.251
fluoromethyl	O=C1NCC1CF	O=C1N[CH]C1CF + [H]	4.275
methoxycarbonyl	COC(=O)C1CNC1=O	COC(=O)C1[CH]NC1=O + [H]	4.301
vinyl	C=CC1CNC1=O	C=CC1[CH]NC1=O + [H]	4.251
propynyl	CC#CC1CNC1=O	CC#CC1[CH]NC1=O + [H]	4.279
cyclopropyl	O=C1NCC1C1CC1	O=C1N[CH]C1C1CC1 + [H]	4.282
aminomethyl	NCC1CNC1=O	NCC1[CH]NC1=O + [H]	4.275

substituent	molecule	product	bond dissociation enthalpy (eV)
hydroxymethyl	CS(=O)(=O)C(N)C(=O)OCCO	CS(=O)(=O)[CH]C(=O)OCCO + [NH2]	3.784
mercapto	CS(=O)(=O)C(N)C(=O)OCS	CS(=O)(=O)[CH]C(=O)OCS + [NH2]	3.796
formyl	CS(=O)(=O)C(N)C(=O)OCC=O	CS(=O)(=O)[CH]C(=O)OCC=O + [NH2]	3.775
vinyl	C=CCOC(=O)C(N)S(C)(=O)=O	C=CCOC(=O)[CH]S(C)(=O)=O + [NH2]	3.808
isopropyl	CC(C)COC(=O)C(N)S(C)(=O)=O	CC(C)COC(=O)[CH]S(C)(=O)=O + [NH2]	3.816
carboxy	CS(=O)(=O)C(N)C(=O)OCC(=O)O	CS(=O)(=O)[CH]C(=O)OCC(=O)O + [NH2]	3.802
chloro	CS(=O)(=O)C(N)C(=O)OCCl	CS(=O)(=O)[CH]C(=O)OCCl + [NH2]	3.760
cyano	CS(=O)(=O)C(N)C(=O)OCC#N	CS(=O)(=O)[CH]C(=O)OCC#N + [NH2]	3.806
acetamido	CC(=O)NCOC(=O)C(N)S(C)(=O)=O	CC(=O)NCOC(=O)[CH]S(C)(=O)=O + [NH2]	3.746
phenyl	CS(=O)(=O)C(N)C(=O)OCc1ccccc1	CS(=O)(=O)[CH]C(=O)OCc1ccccc1 + [NH2]	3.831
fluoro	CS(=O)(=O)C(N)C(=O)OCF	CS(=O)(=O)[CH]C(=O)OCF + [NH2]	3.762
benzyl	CS(=O)(=O)C(N)C(=O)OCCc1ccccc1	CS(=O)(=O)[CH]C(=O)OCCc1ccccc1 + [NH2]	3.773
methyl	CCOC(=O)C(N)S(C)(=O)=O	CCOC(=O)[CH]S(C)(=O)=O + [NH2]	3.785
tert-butyl	CC(C)(C)COC(=O)C(N)S(C)(=O)=O	CC(C)(C)COC(=O)[CH]S(C)(=O)=O + [NH2]	3.812
cyclopropyl	CS(=O)(=O)C(N)C(=O)OCC1CC1	CS(=O)(=O)[CH]C(=O)OCC1CC1 + [NH2]	3.793
H	COC(=O)C(N)S(C)(=O)=O	COC(=O)[CH]S(C)(=O)=O + [NH2]	3.778
bromo	CS(=O)(=O)C(N)C(=O)OCBr	CS(=O)(=O)[CH]C(=O)OCBr + [NH2]	3.793
acetoxy	CC(=O)OCOC(=O)C(N)S(C)(=O)=O	CC(=O)OCOC(=O)[CH]S(C)(=O)=O + [NH2]	3.852
hydroxy	CS(=O)(=O)C(N)C(=O)OCO	CS(=O)(=O)[CH]C(=O)OCO + [NH2]	3.785
carbamoyl	CS(=O)(=O)C(N)C(=O)OCC(N)=O	CS(=O)(=O)[CH]C(=O)OCC(N)=O + [NH2]	3.855
ethynyl	C#CCOC(=O)C(N)S(C)(=O)=O	C#CCOC(=O)[CH]S(C)(=O)=O + [NH2]	3.792
trifluoromethyl	CS(=O)(=O)C(N)C(=O)OCC(F)(F)F	CS(=O)(=O)[CH]C(=O)OCC(F)(F)F + [NH2]	3.776
methylthio	CSCOC(=O)C(N)S(C)(=O)=O	CSCOC(=O)[CH]S(C)(=O)=O + [NH2]	3.900
dimethylamino	CN(C)COC(=O)C(N)S(C)(=O)=O	CN(C)COC(=O)[CH]S(C)(=O)=O + [NH2]	3.805
amino	CS(=O)(=O)C(N)C(=O)OCN	CS(=O)(=O)[CH]C(=O)OCN + [NH2]	3.861
acetyl	CC(=O)COC(=O)C(N)S(C)(=O)=O	CC(=O)COC(=O)[CH]S(C)(=O)=O + [NH2]	3.764
methoxycarbonyl	COC(=O)COC(=O)C(N)S(C)(=O)=O	COC(=O)COC(=O)[CH]S(C)(=O)=O + [NH2]	3.771
ethyl	CCCOC(=O)C(N)S(C)(=O)=O	CCCOC(=O)[CH]S(C)(=O)=O + [NH2]	3.816
nitro	CS(=O)(=O)C(N)C(=O)OC[N+](=O)[O-]	CS(=O)(=O)[CH]C(=O)OC[N+](=O)[O-] + [NH2]	3.812
methylsulfonyl	CS(=O)(=O)COC(=O)C(N)S(C)(=O)=O	CS(=O)(=O)[CH]C(=O)OCS(C)(=O)=O + [NH2]	3.864
aminomethyl	CS(=O)(=O)C(N)C(=O)OCCN	CS(=O)(=O)[CH]C(=O)OCCN + [NH2]	3.776
methoxy	COCOC(=O)C(N)S(C)(=O)=O	COCOC(=O)[CH]S(C)(=O)=O + [NH2]	3.809